# Bonds broken and formed (computed, isolated molecules, 298.15 K, bond dissociation enthalpies in kJ/mol, ±2 kJ/mol)

N#Cn1cnc(F)n1 + hydrogen chloride (Cl) -> N#Cn1cnc(Cl)n1 + hydrogen fluoride (F): ΔH -6.7 kJ/mol
  broken: C-F in N#Cn1cnc(F)n1 550.0, Cl-H in hydrogen chloride (Cl) 431.1
  formed: C-Cl in N#Cn1cnc(Cl)n1 417.5, F-H in hydrogen fluoride (F) 570.3

CC(C)(C)CNC(=O)CBr + hydrogen peroxide (OO) -> CC(C)(C)CO + O=C(CBr)NO: ΔH -67.3 kJ/mol
  broken: C-N in CC(C)(C)CNC(=O)CBr 419.5, O-O in hydrogen peroxide (OO) 209.5
  formed: C-O in CC(C)(C)CO 397.2, N-O in O=C(CBr)NO 299.1